## Geometry, calculated (isolated molecules, Å, at the energy minimum)

29
C11H13NO4
C 0.3405 -3.6439 2.3210
H -0.6556 -2.3214 -1.4868
O -3.2286 -1.3098 -0.7397
C 1.3808 3.3243 -1.5652
H -1.0703 -1.4259 1.4030
N 0.2490 -0.5937 -0.9364
H 1.3213 5.3168 -0.7723
C -0.9183 -2.1839 0.6339
C 0.5177 1.5975 -0.1485
C 1.0985 1.9755 -1.3509
C 0.3178 -2.9826 0.9719
O -2.0693 0.1449 -1.9570
H -0.4776 -4.3609 2.3921
H 1.1156 -1.1137 -0.8197
H 1.8303 3.6228 -2.5016
H 1.3298 1.2387 -2.1032
H 1.2889 -4.1491 2.4712
C -0.8415 -1.5426 -0.7413
H 0.1838 -2.8994 3.1013
O 1.2436 -3.0840 0.1911
H -0.2260 2.2117 1.7600
H -1.7918 -2.8360 0.6772
H -1.1219 0.3181 -2.0844
C 0.5228 3.8737 0.6080
C 1.0977 4.2750 -0.5960
C -2.1709 -0.8932 -1.1220
C 0.2288 2.5387 0.8361
O 0.2096 0.2979 0.1875
H 0.2948 4.6046 1.3706

Structure: CC(=O)C[C@H](NOc1ccccc1)C(=O)O

24
C9H11F3S
H 2.2995 -0.5366 -0.8110
H -3.1682 -2.4216 0.2147
F -2.1154 -4.8630 0.2147
C 1.7125 0.0217 -1.5288
H 0.0429 1.2485 -1.8836
H -0.4821 2.1513 1.7645
H 1.9091 2.9344 -0.0205
F -0.6250 -4.0652 -1.1238
C 1.8578 3.2760 2.0408
S -1.5614 0.0274 0.3478
H 2.8303 3.7452 2.0706
H -0.6451 2.7392 0.1118
C -1.2597 -1.5885 -0.2154
C 0.1197 0.7398 0.2483
H 1.3196 3.1856 2.9753
C -1.8886 -3.9198 -0.7124
H 2.0450 0.0169 -2.5564
C 0.0017 2.1709 0.7867
F -2.6800 -4.2179 -1.7551
C 0.6258 0.6959 -1.1540
C 1.3404 2.8318 0.8966
H 0.7706 0.1596 0.9037
C -2.1724 -2.5605 -0.1821
H -0.2770 -1.7709 -0.6323

Structure: C=CC[C@H](C=C)S/C=C/C(F)(F)F

47
C15H27ClN2OS
Cl -0.0377 1.8940 -3.0332
O -0.8964 -3.3291 1.6905
H 1.6212 0.1436 2.4364
H 0.0410 -0.9963 2.0205
H -1.8536 0.4157 2.5459
C -0.0870 1.4739 -0.2978
H 2.4831 -2.0047 -0.5366
C -1.9548 0.4748 -1.9085
C -0.7778 -0.9636 1.2914
H 3.3083 0.3953 2.0331
C -1.5892 0.3110 1.4914
H 3.1139 0.1736 -1.6265
H -2.7198 2.6999 -0.6522
C 3.1953 0.5802 -0.6165
C -1.4058 -2.7350 -1.2767
C -1.9485 2.8868 -1.4003
C -1.0627 1.6532 -1.5274
C -0.8211 1.5517 1.0640
H 4.1811 0.3158 -0.2301
H -1.3855 -0.3831 -2.2421
H -2.5232 0.2165 0.9353
H 0.9188 -0.0101 -1.4555
H -1.4931 -4.0796 1.7053
C 2.2870 0.5924 1.7012
H -2.1357 -1.9328 2.5867
H 0.4684 -1.9742 -1.7082
H 0.3858 -2.9792 -0.2661
H 2.1461 1.6686 1.7073
C 2.4659 -1.5056 0.4326
H -2.4440 3.0655 -2.3515
C -1.6743 -2.1409 1.6174
H -0.0555 1.7411 1.8177
N -2.4090 -3.1861 -1.6339
C 0.7010 0.1194 -0.3928
H -2.4693 -2.2343 0.8757
H 1.7834 -2.0404 1.0915
H 1.3806 3.0377 -1.4432
H -1.4708 2.4252 1.0739
H 3.4671 -1.5903 0.8559
H 3.1395 1.6619 -0.6750
H -1.3848 3.7710 -1.1195
N -0.2673 -0.9433 -0.0766
C -0.1167 -2.1813 -0.8126
H -2.5895 0.7953 -2.7340
S 0.9567 2.9905 -0.1774
H -2.5899 0.1717 -1.0813
C 2.1186 -0.0166 0.3018

Structure: CC(C)(C)[C@H]1N(CC#N)[C@H](CO)CC[C@]1(S)C(C)(C)Cl